# Proton affinities (calculated, gas phase, 298.15 K, ±0.03 eV)

## CSCC(=O)c1cccc(-c2ccccc2)c1

ion formed: atom | proton affinity (eV)
CSCC(=[OH+])c1cccc(-c2ccccc2)c1: O | 9.239
C[SH+]CC(=O)c1cccc(-c2ccccc2)c1: S | 8.985

## CSCC(=O)c1cccc(C(C)C)c1

CSCC(=[OH+])c1cccc(C(C)C)c1: O | 9.265
C[SH+]CC(=O)c1cccc(C(C)C)c1: S | 9.018

## CSCC(=O)c1cccc(C(N)=O)c1

CSCC(=O)c1cccc(C(N)=[OH+])c1: O | 9.202
CSCC(=[OH+])c1cccc(C(N)=O)c1: O | 9.117
C[SH+]CC(=O)c1cccc(C(N)=O)c1: S | 8.840

## CSCC(=O)c1cccc(C=O)c1

C[SH+]CC(=O)c1cccc(C=O)c1: S | 8.838
CSCC(=[OH+])c1cccc(C=O)c1: O | 8.766
CSCC(=O)c1cccc(C=[OH+])c1: O | 8.634